Bond lengths and angles of O=S(=O)(Nc1ccccc1)[C@@H]1NCC[C@@H]2CCC[C@H]21, computed (gas phase, atoms numbered as in the SMILES, hydrogens last)

bond     length (Å)
O1=S2    1.429
S2=O3    1.425
S2-N4    1.649
N4-C5    1.427
C5:C6    1.392
C6:C7    1.390
C7:C8    1.391
C8:C9    1.390
C9:C10   1.390
S2-C11   1.789
C11-N12  1.459
N12-C13  1.467
C13-C14  1.530
C14-C15  1.516
C15-C16  1.524
C16-C17  1.549
C17-C18  1.549
C18-C19  1.526
C10:C5   1.393
C19-C11  1.520
C19-C15  1.531
N4-H20   1.012
C6-H21   1.079
C7-H22   1.081
C8-H23   1.080
C9-H24   1.081
C10-H25  1.082
C11-H26  1.095
N12-H27  1.016
C13-H28  1.093
C13-H29  1.089
C14-H30  1.092
C14-H31  1.095
C15-H32  1.099
C16-H33  1.089
C16-H34  1.092
C17-H35  1.088
C17-H36  1.088
C18-H37  1.092
C18-H38  1.086
C19-H39  1.097

angle      value (degrees)
O1-S2-O3   121.4
O1-S2-N4   105.6
O1-S2-C11  107.4
O3-S2-N4   108.3
O3-S2-C11  108.5
N4-S2-C11  104.5
S2-N4-C5   118.7
N4-C5-C6   120.2
N4-C5-C10  119.5
C6-C5-C10  120.3
C5-C6-C7   119.3
C6-C7-C8   120.7
C7-C8-C9   119.7
C8-C9-C10  120.1